# Electron affinities of radicals, calculated (isolated molecules, 298.15 K, machine-learned potential, ±0.03 eV)

{"radical": "CN(C)[C]1CCCC1=O", "anion": "CN(C)[C-]1CCCC1=O", "electron_affinity_ev": 1.087}
{"radical": "c1cc(C2CC[N]2)ccn1", "anion": "c1cc(C2CC[N-]2)ccn1", "electron_affinity_ev": 1.194}
{"radical": "CNC1C[N]CCC(NN)CC1C(=O)Nc1ccccc1C(=O)O", "anion": "CNC1C[N-]CCC(NN)CC1C(=O)Nc1ccccc1C(=O)O", "electron_affinity_ev": 1.258}
{"radical": "CC(=O)OCC(C[NH])c1ccc(C#N)cc1", "anion": "CC(=O)OCC(C[NH-])c1ccc(C#N)cc1", "electron_affinity_ev": 1.585}
{"radical": "CN(C)C1CC[CH]C1=O", "anion": "CN(C)C1CC[CH-]C1=O", "electron_affinity_ev": 1.849}
{"radical": "CNC1CNCCC(NN)C[C]1C(=O)Nc1ccccc1C(=O)O", "anion": "CNC1CNCCC(NN)C[C-]1C(=O)Nc1ccccc1C(=O)O", "electron_affinity_ev": 1.964}
{"radical": "CN(C)c1cc(C[N]c2cccs2)c2ccncc2c1Cl", "anion": "CN(C)c1cc(C[N-]c2cccs2)c2ccncc2c1Cl", "electron_affinity_ev": 1.993}
{"radical": "[CH2]C(=O)CC1CCC=CC1Br", "anion": "[CH2-]C(=O)CC1CCC=CC1Br", "electron_affinity_ev": 2.117}
{"radical": "CC(=O)[CH]C1CCC=CC1Br", "anion": "CC(=O)[CH-]C1CCC=CC1Br", "electron_affinity_ev": 2.143}
{"radical": "CSc1ccc2c(C[O])c[nH]c2c1", "anion": "CSc1ccc2c(C[O-])c[nH]c2c1", "electron_affinity_ev": 2.150}
{"radical": "[CH2]C(=O)OCC(CN)c1ccc(C#N)cc1", "anion": "[CH2-]C(=O)OCC(CN)c1ccc(C#N)cc1", "electron_affinity_ev": 2.453}
{"radical": "[CH2]C(=O)c1cccc(S(=O)(=O)NCOC)c1", "anion": "[CH2-]C(=O)c1cccc(S(=O)(=O)NCOC)c1", "electron_affinity_ev": 2.529}
{"radical": "[CH2]S(=O)(=O)CC(Cl)c1ccc(C(F)(F)F)cc1", "anion": "[CH2-]S(=O)(=O)CC(Cl)c1ccc(C(F)(F)F)cc1", "electron_affinity_ev": 2.722}
{"radical": "CSc1ccc2c(c1)[N]C=C2CO", "anion": "CSc1ccc2c(CO)c[n-]c2c1", "electron_affinity_ev": 2.747}
{"radical": "[CH2]S(=O)(=O)N1CC(Br)CC1=O", "anion": "[CH2-]S(=O)(=O)N1CC(Br)CC1=O", "electron_affinity_ev": 2.790}
{"radical": "CNC1CNCCC(NN)CC1C(=O)[N]c1ccccc1C(=O)O", "anion": "CNC1CNCCC(NN)CC1C(=O)[N-]c1ccccc1C(=O)O", "electron_affinity_ev": 2.926}
{"radical": "CNC1CNCCC(NN)CC1C(=O)Nc1ccccc1C([O])=O", "anion": "CNC1CNCCC(NN)CC1C(=O)Nc1ccccc1C(=O)[O-]", "electron_affinity_ev": 3.417}
{"radical": "COC[N]S(=O)(=O)c1cccc(C(C)=O)c1", "anion": "COC[N-]S(=O)(=O)c1cccc(C(C)=O)c1", "electron_affinity_ev": 3.548}